Conformers, computed (isolated molecules, atoms numbered as in the SMILES, hydrogens last, ±0.004 eV)

FC(F)C[C@@H]1CCO[C@H]2CCSC[C@H]2C1

conformer  shape                                                                       ΔE (eV)
1          F1-C2-C4-C5 62°; C2-C4-C5-C6 -178°; O8 on C9 equatorial; C15 on C14 axial   0.000
2          F1-C2-C4-C5 -63°; C2-C4-C5-C6 -72°; O8 on C9 equatorial; C15 on C14 axial   0.024
3          F1-C2-C4-C5 -71°; C2-C4-C5-C6 -174°; O8 on C9 equatorial; C15 on C14 axial  0.058
4          F1-C2-C4-C5 -48°; C2-C4-C5-C6 -71°; O8 on C9 equatorial; C15 on C14 axial   0.059
5          F1-C2-C4-C5 63°; C2-C4-C5-C6 -164°; O8 on C9 equatorial; C15 on C14 axial   0.064

FC(F)CCOC[C@@H]1C[C@@H]1C(F)(F)F

conformer  shape                                                                                      ΔE (eV)
1          F1-C2-C4-C5 178°; C2-C4-C5-O6 -63°; C4-C5-O6-C7 176°; C5-O6-C7-C8 -179°; O6-C7-C8-C9 144°  0.000
2          F1-C2-C4-C5 179°; C2-C4-C5-O6 62°; C4-C5-O6-C7 179°; C5-O6-C7-C8 -180°; O6-C7-C8-C9 144°   0.013
3          F1-C2-C4-C5 60°; C2-C4-C5-O6 63°; C4-C5-O6-C7 -173°; C5-O6-C7-C8 72°; O6-C7-C8-C9 140°     0.039
4          F1-C2-C4-C5 -61°; C2-C4-C5-O6 -61°; C4-C5-O6-C7 174°; C5-O6-C7-C8 62°; O6-C7-C8-C9 133°    0.056
5          F1-C2-C4-C5 -178°; C2-C4-C5-O6 -62°; C4-C5-O6-C7 172°; C5-O6-C7-C8 -83°; O6-C7-C8-C9 -86°  0.070

FC(F)CCOc1c[nH]cn1

conformer  shape                                                                     ΔE (eV)
1          F1-C2-C4-C5 65°; C2-C4-C5-O6 60°; C4-C5-O6-C7 78°; C5-O6-C7-C8 -178°      0.000
2          F1-C2-C4-C5 179°; C2-C4-C5-O6 -64°; C4-C5-O6-C7 180°; C5-O6-C7-C8 -180°   0.004
3          F1-C2-C4-C5 -177°; C2-C4-C5-O6 -174°; C4-C5-O6-C7 78°; C5-O6-C7-C8 -179°  0.042
4          F1-C2-C4-C5 62°; C2-C4-C5-O6 63°; C4-C5-O6-C7 -178°; C5-O6-C7-C8 -1°      0.047
5          F1-C2-C4-C5 178°; C2-C4-C5-O6 -178°; C4-C5-O6-C7 179°; C5-O6-C7-C8 178°   0.063

FC(F)CCOc1nncc2ccccc12

conformer  shape                                                                  ΔE (eV)
1          F1-C2-C4-C5 179°; C2-C4-C5-O6 59°; C4-C5-O6-C7 80°; C5-O6-C7-N8 -1°    0.000
2          F1-C2-C4-C5 180°; C2-C4-C5-O6 63°; C4-C5-O6-C7 180°; C5-O6-C7-N8 0°    0.003
3          F1-C2-C4-C5 -59°; C2-C4-C5-O6 -174°; C4-C5-O6-C7 80°; C5-O6-C7-N8 -1°  0.032
4          F1-C2-C4-C5 59°; C2-C4-C5-O6 143°; C4-C5-O6-C7 -76°; C5-O6-C7-N8 1°    0.049
5          F1-C2-C4-C5 -168°; C2-C4-C5-O6 -65°; C4-C5-O6-C7 94°; C5-O6-C7-N8 1°   0.050

FC(F)CN([C@@H]1CCC[C@@H]1C(F)F)[C@H]1C[C@@H]2CCO[C@@H]21

conformer  shape                                                                                          ΔE (eV)
1          F1-C2-C4-N5 67°; C2-C4-N5-C6 99°; C4-N5-C6-C7 -19°; C9-C10-C11-F12 63°; C4-N5-C14-C15 54°      0.000
2          F1-C2-C4-N5 -173°; C2-C4-N5-C6 102°; C4-N5-C6-C7 -48°; C9-C10-C11-F12 66°; C4-N5-C14-C15 -50°  0.036
3          F1-C2-C4-N5 -68°; C2-C4-N5-C6 123°; C4-N5-C6-C7 -39°; C9-C10-C11-F12 77°; C4-N5-C14-C15 53°    0.052
4          F1-C2-C4-N5 -77°; C2-C4-N5-C6 -62°; C4-N5-C6-C7 -37°; C9-C10-C11-F12 173°; C4-N5-C14-C15 54°   0.080
5          F1-C2-C4-N5 47°; C2-C4-N5-C6 -71°; C4-N5-C6-C7 -39°; C9-C10-C11-F12 72°; C4-N5-C14-C15 -81°    0.108

FC(F)COC1CCCC1

conformer  shape                                                 ΔE (eV)
1          F1-C2-C4-O5 171°; C2-C4-O5-C6 173°; C4-O5-C6-C7 -75°  0.000
2          F1-C2-C4-O5 -70°; C2-C4-O5-C6 176°; C4-O5-C6-C7 76°   0.003
3          F1-C2-C4-O5 71°; C2-C4-O5-C6 -170°; C4-O5-C6-C7 -68°  0.023
4          F1-C2-C4-O5 -70°; C2-C4-O5-C6 95°; C4-O5-C6-C7 -170°  0.050
5          F1-C2-C4-O5 62°; C2-C4-O5-C6 -178°; C4-O5-C6-C7 80°   0.074